# Computed acidities (isolated molecules, 298.15 K, ±1.9 kJ/mol)

## COC(=O)C=C=CCO

ion formed: atom, deprotonation enthalpy (kJ/mol)
COC(=O)C=C=CC[O-]: O, 1525.5

## COCC=C=CCC=O

COCC=C=C[CH-]C=O: C, 1449.3

## CP(C)C=C=CCO

CP(C)C=C=CC[O-]: O, 1533.0

## CS(=O)C=C=CCO

CS(=O)C=C=CC[O-]: O, 1506.7
[CH2-]S(=O)C=C=CCO: C, 1524.3

## CSC=C=CCN

CSC=C=CC[NH-]: N, 1614.3